Computed isomers (isolated molecules, 298.15 K):

C6H6F3NO3 (±0.01 eV)

isomer: relative enthalpy (eV)
NC(=O)C(=O)/C=C/[C@@H](O)C(F)(F)F: 0.000
NC(=O)C(=O)/C=C\[C@@H](O)C(F)(F)F: 0.034

C9H17NO (±0.009 eV)

CC(=O)C/N=C/CC(C)(C)C: 0.000
CC(=O)C/N=C\CC(C)(C)C: 0.131

C4H6O2 (±0.007 eV)

C1O[C@@H]1[C@H]1CO1: 0.000
C1O[C@@H]1[C@@H]1CO1: 0.079

C8H8ClN7O4 (±0.04 eV)

NNc1nc(Cl)c(C(=O)OCNC(=O)c2ncn[nH]2)o1: 0.000
NCOc1cc(Cl)c(C(=O)Oc2n[nH]nc2NO)nn1: 3.116

C7H14N2O2S (±0.01 eV)

NS(=O)(=O)[C@@H]1CC[C@H]2CNC[C@H]21: 0.000
NS(=O)(=O)[C@@H]1CC[C@@H]2CNC[C@@H]21: 0.132
NS(=O)(=O)[C@@H]1CC[C@@H]2CNC[C@H]21: 0.484
NS(=O)(=O)[C@@H]1CC[C@H]2CNC[C@@H]21: 0.536

C5H9FN6O3 (±0.011 eV)

NNc1oc(F)nc1[C@@H](NN)O/C=N/O: 0.000
NNc1oc(F)nc1[C@@H](NN)O/C=N\O: 0.067